Enthalpies of homolysis (calculated, gas phase, 298.15 K, ±1.9 kJ/mol)

**CC1CC(O)OC1=O**

| bond | radicals formed | enthalpy of homolysis (kJ/mol) |
| --- | --- | --- |
| C-C | [CH3] (methyl radical) + O=C1[CH]CC(O)O1 | 358 |
| C-O | CC1C[CH]OC1=O + [OH] (hydroxyl radical) | 422 |
| C-H | [CH2]C1CC(O)OC1=O + [H] (hydrogen atom) | 428 |
| C-H | C[C]1CC(O)OC1=O + [H] (hydrogen atom) | 381 |
| C-H | CC1[CH]C(O)OC1=O + [H] (hydrogen atom) | 425 |
| C-H | CC1C[C](O)OC1=O + [H] (hydrogen atom) | 409 |
| O-H | CC1CC([O])OC1=O + [H] (hydrogen atom) | 450 |

**CON1CC1**

| bond | radicals formed | enthalpy of homolysis (kJ/mol) |
| --- | --- | --- |
| C-O | [CH3] (methyl radical) + [O]N1CC1 | 278 |
| N-O | C[O] (methoxy radical) + C1C[N]1 | 220 |
| C-H | [CH2]ON1CC1 + [H] (hydrogen atom) | 408 |
| C-H | CON1[CH]C1 + [H] (hydrogen atom) | 440 |

**CC(C)C=CC=C=O**

| bond | radicals formed | enthalpy of homolysis (kJ/mol) |
| --- | --- | --- |
| C-C | [CH3] (methyl radical) + C[CH]C=CC=C=O | 297 |
| C-C | C[CH]C (isopropyl radical) + [CH]=CC=C=O | 419 |
| C-C | [CH]=CC(C)C + [CH]=C=O | 448 |
| C-H | [CH2]C(C)C=CC=C=O + [H] (hydrogen atom) | 426 |
| C-H | C[C](C)C=CC=C=O + [H] (hydrogen atom) | 333 |
| C-H | CC(C)[C]=CC=C=O + [H] (hydrogen atom) | 458 |
| C-H | CC(C)C=[C]C=C=O + [H] (hydrogen atom) | 443 |
| C-H | CC(C)C=C[C]=C=O + [H] (hydrogen atom) | 395 |

**CC(C)CNC(=O)CF**

| bond | radicals formed | enthalpy of homolysis (kJ/mol) |
| --- | --- | --- |
| C-C | [CH3] (methyl radical) + C[CH]CNC(=O)CF | 374 |
| C-C | C[CH]C (isopropyl radical) + [CH2]NC(=O)CF | 345 |
| C-N | [CH2]C(C)C + [NH]C(=O)CF | 423 |
| C-N | CC(C)C[NH] + O=[C]CF | 421 |
| C-C | CC(C)CN[C]=O + [CH2]F | 374 |
| C-F | [CH2]C(=O)NCC(C)C + [F] (fluorine atom) | 456 |
| C-H | [CH2]C(C)CNC(=O)CF + [H] (hydrogen atom) | 426 |
| C-H | C[C](C)CNC(=O)CF + [H] (hydrogen atom) | 408 |
| C-H | CC(C)[CH]NC(=O)CF + [H] (hydrogen atom) | 394 |
| N-H | CC(C)C[N]C(=O)CF + [H] (hydrogen atom) | 465 |
| C-H | CC(C)CNC(=O)[CH]F + [H] (hydrogen atom) | 400 |